**Bond strengths of CCN(C)c1cnsc1 (calculated, isolated molecules, 298.15 K, ±0.5 kcal/mol)**

bond	radicals formed	bond dissociation enthalpy (kcal/mol)
C-N	CC[N]c1cnsc1 + methyl radical, [CH3]	68.4
C-N	ethyl radical, [CH2]C + C[N]c1cnsc1	69.3
C-C	methyl radical, [CH3] + [CH2]N(C)c1cnsc1	80.4
C-H	[CH2]N(CC)c1cnsc1 + hydrogen atom, [H]	91.0
C-H	C[CH]N(C)c1cnsc1 + hydrogen atom, [H]	91.5
C-N	CC[N]C + [c]1cnsc1	96.4
C-H	[CH2]CN(C)c1cnsc1 + hydrogen atom, [H]	101.7
C-H	CCN(C)c1[c]nsc1 + hydrogen atom, [H]	109.5
C-H	CCN(C)c1[c]snc1 + hydrogen atom, [H]	116.4